Deprotonation enthalpies, computed (isolated molecules, 298.15 K, ±0.7 kcal/mol)

**Cc1cc(S)nn1CN**

ion formed        atom  deprotonation enthalpy (kcal/mol)
Cc1cc([S-])nn1CN  S     343.9

**Cc1cc(Sc2n[nH]nc2C=NO)c2c(c1)N(B(O)O)CC2CO**

ion formed                                     atom  deprotonation enthalpy (kcal/mol)
Cc1cc(Sc2n[n-]nc2C=NO)c2c(c1)N(B(O)O)CC2CO     N     322.5
Cc1cc(Sc2n[nH]nc2C=N[O-])c2c(c1)N(B(O)O)CC2CO  O     340.1
Cc1cc(Sc2n[nH]nc2C=NO)c2c(c1)N(B([O-])O)CC2CO  O     340.6

**Cc1cc2c(C)cc(N(Cc3cncs3)C(=O)O)cc2nn1**

ion formed                                atom  deprotonation enthalpy (kcal/mol)
Cc1cc2c(C)cc(N(Cc3cncs3)C(=O)[O-])cc2nn1  O     324.2

**Cc1cc2cc(C(=O)OC(Br)C#N)ncc2cc1F**

ion formed                           atom  deprotonation enthalpy (kcal/mol)
Cc1cc2cc(C(=O)O[C-](Br)C#N)ncc2cc1F  C     352.9

**Cc1cc2ccc(N(O)CO)cc2c(NCc2cccnc2)c1C**

ion formed                               atom  deprotonation enthalpy (kcal/mol)
Cc1cc2ccc(N([O-])CO)cc2c(NCc2cccnc2)c1C  O     344.6
Cc1cc2ccc(N(O)C[O-])cc2c(NCc2cccnc2)c1C  O     350.1
Cc1cc2ccc(N(O)CO)cc2c([N-]Cc2cccnc2)c1C  N     357.4

**Cc1cc2ccncc2cc1NCCCO**

ion formed               atom  deprotonation enthalpy (kcal/mol)
Cc1cc2ccncc2cc1[N-]CCCO  N     342.4

**Cc1cc2n[nH]nc2c(P(C)C)c1CN**

ion formed                      atom  deprotonation enthalpy (kcal/mol)
Cc1cc2n[n-]nc2c(P(C)C)c1CN      N     331.0
Cc1cc2n[nH]nc2c(P(C)C)c1C[NH-]  N     382.4